Enthalpies of isomers (calculated, gas phase, 298.15 K, from a machine-learned potential, ±0.014 eV)

C13H18BN5O5

| isomer | ΔH relative to the lowest isomer listed (eV) |
| --- | --- |
| CN(C)[C@@H]1CNc2noc(C(=O)C[C@H]3CN(C#N)[C@H](B(O)O)O3)c21 | 0.053 |
| CN(C)[C@@H]1CNc2noc(C(=O)C[C@@H]3CN(C#N)[C@H](B(O)O)O3)c21 | 0.041 |
| CN(C)[C@@H]1CNc2noc(C(=O)C[C@H]3CN(C#N)[C@@H](B(O)O)O3)c21 | 0.000 |
| CN(C)[C@@H]1CNc2noc(C(=O)C[C@@H]3CN(C#N)[C@@H](B(O)O)O3)c21 | 0.174 |

C4H7F2NO2S

| isomer | ΔH relative to the lowest isomer listed (eV) |
| --- | --- |
| C[S@@](=O)/C(CC(F)F)=N/O | 0.021 |
| C[S@@](=O)/C(CC(F)F)=N\O | 0.000 |

C13H18BrN4O4PS

| isomer | ΔH relative to the lowest isomer listed (eV) |
| --- | --- |
| CSC[C@@](Br)(COCc1cnoc1)C[P@@](C)c1nnc(C(N)=O)o1 | 0.186 |
| CSC[C@@](Br)(COCc1cnoc1)C[P@](C)c1nnc(C(N)=O)o1 | 0.000 |

C17H26ClN3OS2

| isomer | ΔH relative to the lowest isomer listed (eV) |
| --- | --- |
| Cc1cc2c(c(CCC[C@@H](C[C@@]3(O)SCS[C@H]3C)NN)n1)C[C@@H]2Cl | 0.000 |
| Cc1cc2c(c(CCC[C@@H](C[C@]3(O)SCS[C@@H]3C)NN)n1)C[C@@H]2Cl | 0.183 |
| Cc1cc2c(c(CCC[C@@H](C[C@@]3(O)SCS[C@@H]3C)NN)n1)C[C@@H]2Cl | 0.153 |
| Cc1cc2c(c(CCC[C@@H](C[C@@]3(O)SCS[C@@H]3C)NN)n1)C[C@H]2Cl | 0.066 |

C11H13FN6O2

| isomer | ΔH relative to the lowest isomer listed (eV) |
| --- | --- |
| Nc1cc(CN[C@@]2(O)CC[C@H](F)O2)c2nncnc2n1 | 0.074 |
| Nc1cc(CN[C@@]2(O)CC[C@@H](F)O2)c2nncnc2n1 | 0.000 |

C12H15NO

| isomer | ΔH relative to the lowest isomer listed (eV) |
| --- | --- |
| C=C[C@@H](CN)O/C=C\c1ccccc1 | 0.000 |
| C=C[C@@H](CN)O/C=C/c1ccccc1 | 0.045 |